**Calculated isomers (gas phase, 298.15 K)**

C11H19ClO2 (±0.2 kcal/mol):

| isomer | relative enthalpy (kcal/mol) |
| --- | --- |
| CC(C)[C@@H]1COOC[C@@H]2CCC[C@]21Cl | 0.0 |
| CC(C)[C@@H]1COOC[C@H]2CCC[C@]21Cl | 2.1 |
| CC(C)[C@@H]1COOC[C@@H]2CCC[C@@]21Cl | 2.7 |
| CC(C)[C@@H]1COOC[C@H]2CCC[C@@]21Cl | 3.0 |

C15H16 (±0.2 kcal/mol):

| isomer | relative enthalpy (kcal/mol) |
| --- | --- |
| C#C[C@@H]1C=CCC[C@@H]1Cc1ccccc1 | 0.0 |
| C#C[C@@H]1C=CCC[C@H]1Cc1ccccc1 | 0.0 |

C4H10O2S2 (±0.18 kcal/mol):

| isomer | relative enthalpy (kcal/mol) |
| --- | --- |
| C[S@](=O)CC[S@@](C)=O | 0.0 |
| C[S@@](=O)CC[S@@](C)=O | 0.3 |

C5H8ClNO2 (±0.4 kcal/mol):

| isomer | relative enthalpy (kcal/mol) |
| --- | --- |
| CC(=O)NCC(=O)CCl | 0.0 |
| CC(=O)O/C=N/CCCl | 10.7 |
| CC(=O)OC/N=C/CCl | 14.2 |
| CC/C=N/OC(=O)CCl | 43.1 |

C13H24 (±0.2 kcal/mol):

| isomer | relative enthalpy (kcal/mol) |
| --- | --- |
| CC[C@@H]1CC[C@@H](C2CC2)[C@H](CC)C1 | 0.0 |
| CC[C@@H]1CC[C@H](C2CC2)[C@H](CC)C1 | 1.1 |
| CC[C@@H]1CC[C@@H](C2CC2)[C@@H](CC)C1 | 1.4 |
| CC[C@@H]1CC[C@H](C2CC2)[C@@H](CC)C1 | 3.0 |

C10H10O2S (±0.2 kcal/mol):

| isomer | relative enthalpy (kcal/mol) |
| --- | --- |
| C=C(/C=C/c1cccs1)CC(=O)O | 0.0 |
| C=C(/C=C\c1cccs1)CC(=O)O | 5.6 |

C8H12O2 (±0.2 kcal/mol):

| isomer | relative enthalpy (kcal/mol) |
| --- | --- |
| C=C[C@@H]1C[C@@H](CC)C(=O)O1 | 0.0 |
| C=C[C@@H]1C[C@H](CC)C(=O)O1 | 0.1 |

C6H10O4Si (±0.5 kcal/mol):

| isomer | relative enthalpy (kcal/mol) |
| --- | --- |
| O=C(O)CCC(=O)C(=O)C[SiH3] | 0.0 |
| O=C(O)CC(=O)CCC(=O)[SiH3] | 8.7 |
| COC(=O)CC(=O)C(=O)C[SiH3] | 12.2 |
| CC(=O)OCC(=O)/C=C(\O)[SiH3] | 13.4 |
| COC(=O)C(=O)CCC(=O)[SiH3] | 25.9 |
| O=C(C[SiH3])OC(=O)C[C@@H]1CO1 | 29.8 |